# Bonds broken and formed, computed (isolated molecules, 298.15 K, bond dissociation enthalpies in kJ/mol, machine-learned potential, ±2 kJ/mol)

NS(=O)(=O)C1CSCN1 + methane, C → CS(N)(=O)=O + C1CSCN1: ΔH 14.8 kJ/mol
  broken: S-C in NS(=O)(=O)C1CSCN1 286.5, C-H in methane, C 438.0
  formed: S-C in CS(N)(=O)=O 315.8, C-H in C1CSCN1 393.9